**Reaction thermochemistry, computed (isolated molecules, 298.15 K, ±0.6 kcal/mol)**

{"reaction": "c1cc2cocc2cn1 + O[N+](=O)[O-] -> O=[N+]([O-])c1occ2cnccc12 + O", "delta_h_kcal_per_mol": -26.1}
{"reaction": "c1cc2cocc2cn1 + ClCl -> Clc1occ2cnccc12 + Cl", "delta_h_kcal_per_mol": -26.3}
{"reaction": "c1cc2cocc2cn1 + ClCl -> Clc1cncc2cocc12 + Cl", "delta_h_kcal_per_mol": -29.0}
{"reaction": "c1cc2cocc2cn1 + O[N+](=O)[O-] -> O=[N+]([O-])c1occ2ccncc12 + O", "delta_h_kcal_per_mol": -25.1}
{"reaction": "N=CC=COc1ccccc1 + [H][H] -> NCC=COc1ccccc1", "delta_h_kcal_per_mol": -18.6}
{"reaction": "N=CC=COc1ccccc1 + C=CC=C -> N=CC1CC=CCC1Oc1ccccc1", "delta_h_kcal_per_mol": -36.5}
{"reaction": "N=CC=COc1ccccc1 + [H][H] -> N=CCCOc1ccccc1", "delta_h_kcal_per_mol": -24.9}
{"reaction": "N=CC=COc1ccccc1 + O[N+](=O)[O-] -> N=CC=COc1ccc([N+](=O)[O-])cc1 + O", "delta_h_kcal_per_mol": -30.2}
{"reaction": "CN(C)C1OCCC1N + ClCl -> CN(CCl)C1OCCC1N + Cl", "delta_h_kcal_per_mol": -33.1}
{"reaction": "CN(C)C1OCCC1N + ClCl -> CN(C)C1OCCC1(N)Cl + Cl", "delta_h_kcal_per_mol": -32.3}